Bond dissociation enthalpy by substituent (calculated, isolated molecules, 298.15 K, from a machine-learned potential, ±0.5 kcal/mol)

substituent: molecule; product; bond dissociation enthalpy (kcal/mol)
- fluoro: CN(C)c1cccnc1F; CN(C)c1[c]ccnc1F + [H]; 110.3
- acetyl: CC(=O)c1ncccc1N(C)C; CC(=O)c1ncc[c]c1N(C)C + [H]; 111.1
- isopropyl: CC(C)c1ncccc1N(C)C; CC(C)c1ncc[c]c1N(C)C + [H]; 111.1
- ethyl: CCc1ncccc1N(C)C; CCc1ncc[c]c1N(C)C + [H]; 111.2
- cyclopropyl: CN(C)c1cccnc1C1CC1; CN(C)c1[c]ccnc1C1CC1 + [H]; 111.4
- aminomethyl: CN(C)c1cccnc1CN; CN(C)c1[c]ccnc1CN + [H]; 111.4
- formyl: CN(C)c1cccnc1C=O; CN(C)c1[c]ccnc1C=O + [H]; 111.5
- vinyl: C=Cc1ncccc1N(C)C; C=Cc1ncc[c]c1N(C)C + [H]; 111.5
- methylsulfonyl: CN(C)c1cccnc1S(C)(=O)=O; CN(C)c1[c]ccnc1S(C)(=O)=O + [H]; 111.6
- methoxycarbonyl: COC(=O)c1ncccc1N(C)C; COC(=O)c1ncc[c]c1N(C)C + [H]; 111.7
- bromo: CN(C)c1cccnc1Br; CN(C)c1[c]ccnc1Br + [H]; 111.7
- methylthio: CSc1ncccc1N(C)C; CSc1ncc[c]c1N(C)C + [H]; 111.8
- carboxy: CN(C)c1cccnc1C(=O)O; CN(C)c1[c]ccnc1C(=O)O + [H]; 111.8
- mercapto: CN(C)c1cccnc1S; CN(C)c1[c]ccnc1S + [H]; 111.8
- chloro: CN(C)c1cccnc1Cl; CN(C)c1[c]ccnc1Cl + [H]; 111.9
- methoxy: COc1ncccc1N(C)C; COc1ncc[c]c1N(C)C + [H]; 111.9
- acetamido: CC(=O)Nc1ncccc1N(C)C; CC(=O)Nc1ncc[c]c1N(C)C + [H]; 112.1
- hydroxy: CN(C)c1cccnc1O; CN(C)c1[c]ccnc1O + [H]; 112.1
- cyano: CN(C)c1cccnc1C#N; CN(C)c1[c]ccnc1C#N + [H]; 112.2
- acetoxy: CC(=O)Oc1ncccc1N(C)C; CC(=O)Oc1ncc[c]c1N(C)C + [H]; 112.3